Conformers of O=C(Nc1ncno1)[C@@H]1CCON1, calculated (isolated molecules, atoms numbered as in the SMILES, hydrogens last, from a machine-learned potential, ±0.004 eV)

| conformer | shape | ΔE (eV) |
| --- | --- | --- |
| 1 | O1-C2-N3-C4 2°; C2-N3-C4-N5 175°; O1-C2-C9-C10 -48° | 0.000 |
| 2 | O1-C2-N3-C4 1°; C2-N3-C4-N5 179°; O1-C2-C9-C10 -47° | 0.000 |
| 3 | O1-C2-N3-C4 2°; C2-N3-C4-N5 1°; O1-C2-C9-C10 -47° | 0.045 |